Computed isomers (isolated molecules, 298.15 K)

**C5H6ClF (±0.17 kcal/mol)**

| isomer | enthalpy above the lowest of these (kcal/mol) |
| --- | --- |
| F[C@H]1C[C@H]1/C=C\Cl | 0.0 |
| F[C@H]1C[C@@H]1/C=C/Cl | 1.0 |
| F[C@H]1C[C@@H]1/C=C\Cl | 1.6 |
| F[C@H]1C[C@H]1/C=C/Cl | 2.6 |

**C11H17N (±0.5 kcal/mol)**

| isomer | enthalpy above the lowest of these (kcal/mol) |
| --- | --- |
| CC(C)(C)CNc1ccccc1 | 0.0 |
| CNc1cccc(C(C)(C)C)c1 | 0.9 |

**C9H5BrF3N7O (±0.3 kcal/mol)**

| isomer | enthalpy above the lowest of these (kcal/mol) |
| --- | --- |
| O=Cc1cnnc(C(F)(F)Br)c1/N=C(\CF)c1nn[nH]n1 | 0.0 |
| O=Cc1cnnc(C(F)(F)Br)c1/N=C(/CF)c1nn[nH]n1 | 0.6 |

**C2H4FNO (±0.15 kcal/mol)**

| isomer | enthalpy above the lowest of these (kcal/mol) |
| --- | --- |
| O/N=C\CF | 0.0 |
| O/N=C/CF | 0.2 |

**C6H9NO4 (±0.2 kcal/mol)**

| isomer | enthalpy above the lowest of these (kcal/mol) |
| --- | --- |
| O=C(O)CC/C(=N/O)[C@H]1CO1 | 0.0 |
| O=C(O)CC/C(=N\O)[C@H]1CO1 | 1.4 |

**C9H19N3O3 (±0.2 kcal/mol)**

| isomer | enthalpy above the lowest of these (kcal/mol) |
| --- | --- |
| CCOC(=O)[C@H]1NC[C@H](NC)[C@H](OC)N1 | 0.0 |
| CCOC(=O)[C@H]1NC[C@@H](NC)[C@H](OC)N1 | 0.0 |
| CCOC(=O)[C@H]1NC[C@@H](NC)[C@@H](OC)N1 | 1.5 |
| CCOC(=O)[C@H]1NC[C@H](NC)[C@@H](OC)N1 | 1.6 |